Geometry (computed, gas phase, Å, at the energy minimum)

27
C9H17N
H -1.3612 -3.0806 0.5220
H -0.3542 -1.0352 -1.5053
H 2.0175 -0.2106 1.2807
C 1.6743 2.1586 -0.0967
H -2.2603 -2.5209 -0.8905
H -0.4348 4.0100 1.1771
C 0.7450 0.9667 -0.0231
H -1.7888 2.4236 2.3007
C -0.6282 3.0312 0.7353
C -1.4999 -2.2406 -0.1606
C 0.5722 2.1389 0.9147
H -1.8708 -1.3966 0.4201
H 0.0077 0.9015 -0.8123
H 0.4687 -3.9413 -1.0972
C 0.2915 -3.0596 -1.7158
C 1.2555 -0.3066 0.5130
H -0.4583 -3.3202 -2.4628
C 0.8636 -1.5364 0.1641
H -2.0580 1.5955 0.9364
H 0.8642 1.9546 1.9422
N -1.8761 2.5239 1.2977
H 1.2203 -2.8182 -2.2309
H -0.7833 3.1985 -0.3330
H 1.3208 -2.3776 0.6769
H 1.5654 2.8213 -0.9431
C -0.1818 -1.8934 -0.8530
H 2.6890 2.0136 0.2435
SMILES: CC(C)/C=C\[C@@H]1C[C@H]1CN

26
C9H16O
C 1.2223 -2.8059 -0.8997
H 0.0669 2.2604 1.3523
H -1.6788 2.6880 -0.7271
C 1.6788 -1.3498 -0.9674
H -0.9249 -0.2944 2.7467
H 1.7767 0.3234 1.1803
H -3.6218 1.8953 1.1245
C -1.0622 0.7304 2.4365
C -0.2189 1.2159 1.2806
H -0.3252 -0.4382 -0.8975
C -1.6886 0.9668 1.0920
H 1.0374 -3.1132 0.1286
H -1.9605 0.0855 0.5276
H -1.2848 1.4299 3.2295
H 0.2973 -2.9402 -1.4635
C 1.9819 -0.9548 -2.4113
H 2.7393 -1.6099 -2.8418
H 1.9741 -3.4684 -1.3288
H 1.0820 -1.0359 -3.0235
C 0.6350 -0.4447 -0.3864
H 2.5909 -1.2412 -0.3747
O -2.5944 2.5968 -0.4535
C -2.5883 2.1480 0.8936
H 2.3390 0.0723 -2.4722
C 0.8092 0.3296 0.6856
H -2.2826 2.9545 1.5699
SMILES: CC(C)/C=C/[C@@H]1C[C@H]1CO

35
C15H20
C 0.0032 1.8374 -1.2962
C -0.7652 -3.1151 -1.0389
H 0.4466 1.1495 4.0208
H 0.5524 3.8258 -0.7225
C 3.0018 2.1269 2.0279
C 0.8730 2.5176 0.9398
H 4.0813 2.1839 2.0103
H -1.9168 2.5364 -2.1498
C 0.0113 -3.7161 0.1316
H -1.7925 -1.5324 0.1043
C 2.3498 1.6061 3.1407
C -1.1331 -1.6920 -0.7467
H -0.9226 3.2304 0.0229
H 0.2924 -4.7489 -0.0764
H 0.9153 -3.1445 0.3365
H -0.0383 -0.7926 -2.2840
H -0.9791 1.4260 -3.2504
H -0.1225 -3.1219 -1.9236
H -0.6015 -3.7110 1.0350
H -0.8509 1.9514 2.0824
H -1.7440 -4.9818 -1.5540
C 0.0896 2.9447 -0.2722
C -1.1538 1.7768 -2.2438
H 2.7789 2.9874 0.0757
H 2.9190 1.2564 3.9901
H -2.6780 -3.9510 -0.4699
C 0.9610 1.5459 3.1566
C -2.0108 -3.9478 -1.3341
C -1.0401 0.7633 -1.1254
H -1.7184 0.8984 -0.2918
C -0.7013 -0.6348 -1.4363
C 0.2305 1.9980 2.0625
C 2.2666 2.5789 0.9381
H 0.9577 1.4936 -1.6767
H -2.5616 -3.5448 -2.1828
SMILES: CC(C)/C=C/[C@@H]1C[C@H]1Cc1ccccc1